# Computed geometry (isolated molecules, Å, at the energy minimum)

34
C9H15BN4O4S
H -1.725 1.760 -5.050
B -3.004 -0.822 -4.208
H 2.544 -0.447 0.197
C -1.534 1.351 -4.072
C 0.627 1.742 -0.077
H -1.981 -0.031 2.694
H 1.434 0.599 3.911
O -0.132 -0.394 1.977
C 1.980 0.172 3.074
H -2.975 -1.928 -2.650
C -0.797 0.867 -1.839
C 1.172 0.144 1.769
H 2.884 0.767 2.915
N 2.363 -1.207 3.318
H -0.949 1.413 2.605
N -0.238 0.805 -0.577
H -0.698 0.206 3.891
N 1.090 1.466 1.192
N -1.598 -0.070 -2.252
C -0.976 0.350 2.846
H -0.546 0.048 0.018
S -0.498 2.151 -2.959
H 1.772 2.142 1.494
C 2.742 -1.707 1.988
H 3.804 -1.515 1.841
O 0.939 2.749 -0.686
C -2.034 0.199 -3.544
H 1.193 -1.558 0.428
H -4.047 -1.304 -5.762
H 2.587 -2.781 1.934
H 1.540 -1.710 3.629
O -3.461 -0.603 -5.470
C 1.911 -0.924 0.942
O -3.389 -1.930 -3.519

Structure: CO[C@]1(NC(=O)Nc2nc(B(O)O)cs2)CCNC1